Conformers of C[C@H](F)CCO (calculated, gas phase, atoms numbered as in the SMILES, hydrogens last, ±0.4 kJ/mol)

| conformer | shape | ΔE (kJ/mol) |
| --- | --- | --- |
| 1 | C1-C2-C4-C5 177°; C2-C4-C5-O6 -75°; C4-C5-O6-H15 51° | 0.00 |
| 2 | C1-C2-C4-C5 -178°; C2-C4-C5-O6 66°; C4-C5-O6-H15 -173° | 1.09 |
| 3 | C1-C2-C4-C5 175°; C2-C4-C5-O6 60°; C4-C5-O6-H15 -86° | 2.84 |
| 4 | C1-C2-C4-C5 62°; C2-C4-C5-O6 72°; C4-C5-O6-H15 -48° | 4.08 |
| 5 | C1-C2-C4-C5 179°; C2-C4-C5-O6 176°; C4-C5-O6-H15 175° | 4.91 |